# Conformers, calculated (isolated molecules, atoms numbered as in the SMILES, hydrogens last, machine-learned potential, ±0.1 kcal/mol)

## C#CC(=C)[C@@H]1CO1

conformer,shape,ΔE (kcal/mol)
1,C2-C3-C5-C6 -109°,0.00
2,C2-C3-C5-C6 145°,2.52

## C=C(B(O)O)[C@@H]1CO1

conformer,shape,ΔE (kcal/mol)
1,C1-C2-B3-O4 17°; C2-B3-O4-H11 -177°; C2-B3-O5-H12 2°; C1-C2-C6-C7 -137°; hydrogen bond O5-H···O8 1.90 Å,0.00
2,C1-C2-B3-O4 -171°; C2-B3-O4-H11 2°; C2-B3-O5-H12 -179°; C1-C2-C6-C7 77°,4.88
3,C1-C2-B3-O4 -170°; C2-B3-O4-H11 -179°; C2-B3-O5-H12 -179°; C1-C2-C6-C7 -36°,8.77

## C=C(C#CC)[C@@H]1CO1

conformer,shape,ΔE (kcal/mol)
1,C1-C2-C6-C7 71°,0.00
2,C1-C2-C6-C7 -36°,2.41